# Computed reaction energies (gas phase, 298.15 K, from a machine-learned potential, ±0.6 kcal/mol)

reaction: type, heat of reaction (kcal/mol)
N=CS + hydrogen ([H][H]) ⇌ NCS: hydrogenation of the C=N bond, -21.7
C1CC2COC2CO1 + chlorine (ClCl) ⇌ ClC12CCOCC1OC2 + hydrogen chloride (Cl): chlorination of a saturated carbon, -32.6
C=CC1CNC(C)C1 + bromine (BrBr) ⇌ CC1CC(C(Br)CBr)CN1: addition of bromine to the C=C bond, -30.2